**Isomers (calculated, gas phase, 298.15 K)**

C7H8ClNO (±0.2 kcal/mol)

isomer	relative enthalpy (kcal/mol)
N#C[C@@H]1CC[C@@H](CCl)C1=O	0.0
N#C[C@@H]1CC[C@H](CCl)C1=O	0.8

C14H26ClN3O (±0.8 kcal/mol)

isomer	relative enthalpy (kcal/mol)
CN(CCl)[C@@]1(C(N)=O)CCNC[C@H]2CCCC[C@@H]2C1	0.0
Cc1[nH]cnc1[C@@](C)(CC(C)(C)C)O[C@H](Cl)N(C)C	5.3